Enthalpies of isomers, computed (gas phase, 298.15 K)

**C6H4N4O (±0.9 kJ/mol)**

{"isomer": "N#Cc1cc(/C=N\\O)ncn1", "enthalpy_above_the_lowest_of_these_kj_per_mol": 10.6}
{"isomer": "N#Cc1cc(/C=N/O)ncn1", "enthalpy_above_the_lowest_of_these_kj_per_mol": 0.0}

**C15H21NO3 (±3 kJ/mol)**

{"isomer": "COc1ccc([N+](=O)[O-])c(C)c1CC1CCCCC1", "enthalpy_above_the_lowest_of_these_kj_per_mol": 308.7}
{"isomer": "COC(=O)N(O[C@H](C)c1ccccc1)C1CCCC1", "enthalpy_above_the_lowest_of_these_kj_per_mol": 182.6}
{"isomer": "CCO[C@H]1OCC[C@H]2c3ccccc3[C@H](OC)N[C@@H]12", "enthalpy_above_the_lowest_of_these_kj_per_mol": 119.5}
{"isomer": "COC(=O)[C@H]1CCOCC[C@H](Cc2ccncc2)C1", "enthalpy_above_the_lowest_of_these_kj_per_mol": 92.1}
{"isomer": "Nc1cccc(O[C@H]2CCCC[C@@]2(C=O)CCO)c1", "enthalpy_above_the_lowest_of_these_kj_per_mol": 82.4}
{"isomer": "C[C@H]1CC[C@@H](Oc2cc(C(N)=O)cc([C@H](C)O)c2)C1", "enthalpy_above_the_lowest_of_these_kj_per_mol": 0.0}